## Isomers, calculated (isolated molecules, 298.15 K)

### C5H8N2O2 (±0.4 kcal/mol)

isomer: ΔH relative to the lowest isomer listed (kcal/mol)
N#CC[C@H](CN)C(=O)O: 0.0
C#C[C@H](CN)C[N+](=O)[O-]: 109.5
CC(=O)N[C@H](C#N)CO: 8.0
N#C[C@H](CN)CC(=O)O: 0.3

### C11H18N4O (±0.7 kcal/mol)

NCc1cncc(NC[C@H]2CCNCO2)c1: 22.9
CN(C)[C@H]1OCNC[C@@H]1Cc1cncnc1: 24.7
c1c[nH]c(O[C@H]2CNC[C@H]3NCCC[C@@H]32)n1: 11.4
C1CC[C@H]2CC[C@H](Cc3nnon3)[C@H]2NC1: 60.4
O=C(NC1CCCCCCC1)n1cncn1: 0.0

### C6H10FN3 (±0.5 kcal/mol)

CN(C)c1cc(CF)n[nH]1: 19.4
[N-]=[N+]=N[C@H]1CCC[C@H](F)C1: 26.0
CC(C)(C)n1ncnc1F: 0.0

### C6H8FN3O3S (±0.6 kcal/mol)

CS(=O)(=O)c1cnc(C[C@H](O)F)nn1: 0.0
CS(=O)(=O)c1nnc(F)c(CCO)n1: 9.3
NS(=O)(=O)[C@H]1Cc2nonc2C[C@H]1F: 12.4

### C8H13NO3 (±0.2 kcal/mol)

CC(=O)N[C@H]1CCC(=O)[C@H](O)C1: 0.9
CC(=O)N[C@H]1CCC(=O)[C@@H](O)C1: 0.0

### C5H9N3S (±0.4 kcal/mol)

CCNNc1ccsn1: 23.9
CSc1nc(CN)c[nH]1: 0.0

### C8H15NO2 (±0.5 kcal/mol)

COCC(=O)/C=C/CN(C)C: 38.2
CC(=O)O[C@H]1CC[C@@H]1N(C)C: 13.2
CC(C)(C)N(C(=O)O)C1CC1: 0.0
CC(=O)CN(C)/C=C/CCO: 21.5
CC(=O)N/C=C\OCC(C)C: 2.2
C=CCCC(=O)NCCCO: 0.1

### C6H8ClNO3 (±0.2 kcal/mol)

C=C[C@H](Cl)OC/C=C/[N+](=O)[O-]: 0.0
C=C[C@H](Cl)OC/C=C\[N+](=O)[O-]: 1.4